**Computed heats of reaction (gas phase, 298.15 K, machine-learned potential, ±3 kJ/mol)**

reaction	ΔH (kJ/mol)	ΔG (kJ/mol)
CN(C)c1ccc2nc(O)[nH]c2c1 + ClCl → CN(C)c1cc(Cl)c2nc(O)[nH]c2c1 + Cl	-121	-119
CN(C)c1ccc2nc(O)[nH]c2c1 + O[N+](=O)[O-] → CN(C)c1ccc2nc(O)[nH]c2c1[N+](=O)[O-] + O	-119	-110
CN(C)c1ccc2nc(O)[nH]c2c1 + O[N+](=O)[O-] → CN(C)c1cc([N+](=O)[O-])c2nc(O)[nH]c2c1 + O	-116	-110
CN(C)c1ccc2nc(O)[nH]c2c1 + ClCl → CN(C)c1ccc2nc(O)[nH]c2c1Cl + Cl	-121	-117
CN(C)c1ccc2nc(O)[nH]c2c1 + ClCl → CN(CCl)c1ccc2nc(O)[nH]c2c1 + Cl	-142	-140
CN(C)c1ccc2nc[nH]c2c1 + ClCl → CN(CCl)c1ccc2nc[nH]c2c1 + Cl	-144	-140
CN(C)c1ccc2nc[nH]c2c1 + ClCl → CN(C)c1cc(Cl)c2nc[nH]c2c1 + Cl	-122	-121
CN(C)c1ccc2nc[nH]c2c1 + ClCl → CN(C)c1ccc2nc(Cl)[nH]c2c1 + Cl	-119	-117
CN(C)c1ccc2nc[nH]c2c1 + O[N+](=O)[O-] → CN(C)c1ccc2nc[nH]c2c1[N+](=O)[O-] + O	-123	-114
CN(C)c1ccc2nc[nH]c2c1 + O[N+](=O)[O-] → CN(C)c1cc2[nH]cnc2cc1[N+](=O)[O-] + O	-109	-103
CN(C)c1nc2ccc(Br)cc2[nH]1 + O[N+](=O)[O-] → CN(C)c1nc2ccc(Br)c([N+](=O)[O-])c2[nH]1 + O	-113	-106
CN(C)c1nc2ccc(Br)cc2[nH]1 + O[N+](=O)[O-] → CN(C)c1nc2c([N+](=O)[O-])cc(Br)cc2[nH]1 + O	-110	-105
CN(C)c1nc2ccc(Br)cc2[nH]1 + Cl → CN(C)c1nc2ccc(Cl)cc2[nH]1 + Br	5	5
CN(C)c1nc2ccc(Br)cc2[nH]1 + ClCl → CN(C)c1nc2ccc(Br)c(Cl)c2[nH]1 + Cl	-119	-117
CN(C)c1nc2ccc(Br)cc2[nH]1 + ClCl → CN(C)c1nc2c(Cl)cc(Br)cc2[nH]1 + Cl	-118	-116
CN(C)c1nc2ccc(Br)cc2[nH]1 + ClCl → CN(CCl)c1nc2ccc(Br)cc2[nH]1 + Cl	-135	-131